Relaxed molecules: calculated positions (Å); atoms in the order of the SMILES, hydrogens last

22
C10H8F2O2
O -2.144 1.657 -2.248
C -2.706 1.992 -1.263
F -3.449 3.118 -1.247
C -2.768 1.292 0.058
C -1.736 0.188 0.149
C -0.330 0.756 0.216
O -0.157 1.958 0.273
C 0.822 -0.185 0.228
C 0.653 -1.570 0.203
C 1.753 -2.418 0.223
C 3.015 -1.854 0.264
F 4.081 -2.664 0.282
C 3.220 -0.483 0.287
C 2.112 0.348 0.269
H -3.779 0.894 0.160
H -2.630 2.035 0.840
H -1.810 -0.478 -0.712
H -1.908 -0.419 1.041
H -0.337 -2.003 0.168
H 1.647 -3.492 0.204
H 4.226 -0.093 0.317
H 2.226 1.422 0.285

Bonds of each atom but hydrogen, with their lengths:
O1: C2 1.182
C2: O1 1.182, F3 1.349, C4 1.496
F3: C2 1.349
C4: C2 1.496, C5 1.514, H15 1.091, H16 1.087
C5: C4 1.514, C6 1.518, H17 1.091, H18 1.093
C6: C5 1.518, O7 1.216, C8 1.488
O7: C6 1.216
C8: C6 1.488, C9 1.395, C14 1.396
C9: C8 1.395, C10 1.389, H19 1.081
C10: C9 1.389, C11 1.383, H20 1.079
C11: C10 1.383, F12 1.339, C13 1.386
F12: C11 1.339
C13: C11 1.386, C14 1.385, H21 1.079
C14: C8 1.396, C13 1.385, H22 1.080

Double bonds: O1=C2, C6=O7
Aromatic bonds: C8:C9, C8:C14, C9:C10, C10:C11, C11:C13, C13:C14

SMILES: O=C(F)CCC(=O)c1ccc(F)cc1


24
C8H13NOSi
C -0.646 -0.357 1.711
Si -1.294 0.354 0.112
C -2.107 -0.971 -0.911
C -2.467 1.760 0.456
C 0.157 1.067 -0.892
C 1.170 0.020 -1.193
O 1.114 -0.694 -2.177
C 2.259 -0.173 -0.182
C 3.195 -1.105 -0.385
C 4.258 -1.330 0.541
N 5.124 -1.524 1.287
H -0.125 0.396 2.305
H 0.043 -1.185 1.537
H -1.471 -0.738 2.315
H -2.533 -0.555 -1.824
H -2.912 -1.451 -0.352
H -1.389 -1.738 -1.201
H -1.987 2.545 1.041
H -2.831 2.205 -0.471
H -3.335 1.409 1.018
H 0.596 1.891 -0.326
H -0.255 1.445 -1.829
H 2.274 0.451 0.701
H 3.159 -1.718 -1.277

Bonds of each atom but hydrogen, with their lengths:
C1: Si2 1.866, H12 1.091, H13 1.091, H14 1.091
Si2: C1 1.866, C3 1.861, C4 1.863, C5 1.903
C3: Si2 1.861, H15 1.090, H16 1.091, H17 1.090
C4: Si2 1.863, H18 1.090, H19 1.091, H20 1.092
C5: Si2 1.903, C6 1.488, H21 1.092, H22 1.091
C6: C5 1.488, O7 1.217, C8 1.498
O7: C6 1.217
C8: C6 1.498, C9 1.336, H23 1.081
C9: C8 1.336, C10 1.428, H24 1.083
C10: C9 1.428, N11 1.159
N11: C10 1.159

Double bonds: C6=O7, C8=C9
Triple bond: C10#N11

SMILES: C[Si](C)(C)CC(=O)/C=C/C#N


23
C9H11ClFN
F -3.268 0.860 0.304
C -2.558 1.606 1.243
C -1.348 2.231 0.593
C -0.459 1.229 -0.136
C -0.031 0.024 0.690
Cl 0.814 0.563 2.186
C 0.843 -0.900 -0.109
C 0.315 -2.071 -0.636
C 1.118 -2.873 -1.441
N 2.385 -2.586 -1.741
C 2.884 -1.458 -1.226
C 2.165 -0.592 -0.415
H -2.280 0.928 2.050
H -3.232 2.364 1.636
H -1.675 2.988 -0.120
H -0.780 2.742 1.373
H 0.434 1.733 -0.506
H -0.991 0.835 -1.004
H -0.902 -0.526 1.040
H -0.707 -2.361 -0.430
H 0.725 -3.790 -1.859
H 3.914 -1.240 -1.474
H 2.634 0.297 -0.017

Bonds of each atom but hydrogen, with their lengths:
F1: C2 1.394
C2: F1 1.394, C3 1.509, H13 1.090, H14 1.088
C3: C2 1.509, C4 1.525, H15 1.090, H16 1.092
C4: C3 1.525, C5 1.522, H17 1.090, H18 1.092
C5: C4 1.522, Cl6 1.801, C7 1.502, H19 1.088
Cl6: C5 1.801
C7: C5 1.502, C8 1.388, C12 1.391
C8: C7 1.388, C9 1.391, H20 1.082
C9: C8 1.391, N10 1.333, H21 1.082
N10: C9 1.333, C11 1.337
C11: N10 1.337, C12 1.387, H22 1.082
C12: C7 1.391, C11 1.387, H23 1.081

Aromatic bonds: C7:C8, C7:C12, C8:C9, C9:N10, N10:C11, C11:C12

SMILES: FCCC[C@H](Cl)c1ccncc1


25
C10H11N3O
N 1.754 -2.181 -1.270
C 1.421 -1.158 -0.843
C 1.056 0.167 -0.285
N 2.024 1.191 -0.659
C 1.059 0.061 1.252
C 0.066 -0.928 1.794
C 0.443 -2.318 2.040
O 0.330 -1.384 3.119
C -0.323 0.578 -0.782
C -0.747 1.892 -0.593
C -2.027 2.243 -0.997
N -2.891 1.394 -1.563
C -2.470 0.143 -1.743
C -1.208 -0.312 -1.375
H 2.945 0.937 -0.321
H 2.081 1.273 -1.666
H 2.057 -0.227 1.587
H 0.847 1.059 1.638
H -0.979 -0.710 1.605
H -0.315 -3.089 2.021
H 1.453 -2.635 1.814
H -0.087 2.623 -0.152
H -2.379 3.257 -0.861
H -3.174 -0.535 -2.208
H -0.932 -1.342 -1.555

Bonds of each atom but hydrogen, with their lengths:
N1: C2 1.157
C2: N1 1.157, C3 1.483
C3: C2 1.483, N4 1.458, C5 1.541, C9 1.522
N4: C3 1.458, H15 1.013, H16 1.012
C5: C3 1.541, C6 1.503, H17 1.091, H18 1.091
C6: C5 1.503, C7 1.461, O8 1.426, H19 1.084
C7: C6 1.461, O8 1.432, H20 1.081, H21 1.082
O8: C6 1.426, C7 1.432
C9: C3 1.522, C10 1.394, C14 1.388
C10: C9 1.394, C11 1.387, H22 1.079
C11: C10 1.387, N12 1.337, H23 1.082
N12: C11 1.337, C13 1.332
C13: N12 1.332, C14 1.391, H24 1.082
C14: C9 1.388, C13 1.391, H25 1.081

Triple bond: N1#C2
Aromatic bonds: C9:C10, C9:C14, C10:C11, C11:N12, N12:C13, C13:C14

SMILES: N#C[C@](N)(C[C@H]1CO1)c1ccncc1